Bond strengths, calculated (gas phase, 298.15 K, some bonds left out, from a machine-learned potential, ±3 kJ/mol)

C#CC(=NO)n1nnc(C(C)C(N(C)CF)P(C)C)c1C#N

{"bond": "C-C", "radicals_formed": "C#CC(=NO)n1[c]c(C(C)C(N(C)CF)P(C)C)nn1 + [C]#N", "bond_dissociation_enthalpy_kj_per_mol": 582}
{"bond": "C-H", "radicals_formed": "[C]#CC(=NO)n1nnc(C(C)C(N(C)CF)P(C)C)c1C#N + [H]", "bond_dissociation_enthalpy_kj_per_mol": 568}
{"bond": "C-C", "radicals_formed": "[C]#C + CC(c1nnn([C]=NO)c1C#N)C(N(C)CF)P(C)C", "bond_dissociation_enthalpy_kj_per_mol": 554}
{"bond": "C-C", "radicals_formed": "C#CC(=NO)n1nn[c]c1C#N + C[CH]C(N(C)CF)P(C)C", "bond_dissociation_enthalpy_kj_per_mol": 465}
{"bond": "C-F", "radicals_formed": "C#CC(=NO)n1nnc(C(C)C(N([CH2])C)P(C)C)c1C#N + [F]", "bond_dissociation_enthalpy_kj_per_mol": 464}
{"bond": "C-H", "radicals_formed": "C#CC(=NO)n1nnc(C([CH2])C(N(C)CF)P(C)C)c1C#N + [H]", "bond_dissociation_enthalpy_kj_per_mol": 430}
{"bond": "C-H", "radicals_formed": "C#CC(=NO)n1nnc(C(C)C(N(C)CF)P([CH2])C)c1C#N + [H]", "bond_dissociation_enthalpy_kj_per_mol": 418}
{"bond": "C-H", "radicals_formed": "C#CC(=NO)n1nnc(C(C)C(N(C)[CH]F)P(C)C)c1C#N + [H]", "bond_dissociation_enthalpy_kj_per_mol": 410}
{"bond": "C-H", "radicals_formed": "C#CC(=NO)n1nnc(C(C)C(N([CH2])CF)P(C)C)c1C#N + [H]", "bond_dissociation_enthalpy_kj_per_mol": 393}
{"bond": "C-H", "radicals_formed": "C#CC(=NO)n1nnc(C(C)[C](N(C)CF)P(C)C)c1C#N + [H]", "bond_dissociation_enthalpy_kj_per_mol": 391}
{"bond": "O-H", "radicals_formed": "C#CC(=N[O])n1nnc(C(C)C(N(C)CF)P(C)C)c1C#N + [H]", "bond_dissociation_enthalpy_kj_per_mol": 372}
{"bond": "C-H", "radicals_formed": "C#CC(=NO)n1nnc([C](C)C(N(C)CF)P(C)C)c1C#N + [H]", "bond_dissociation_enthalpy_kj_per_mol": 369}
{"bond": "C-N", "radicals_formed": "C#C[C]=NO + CC(C1=C(C#N)[N]N=N1)C(N(C)CF)P(C)C", "bond_dissociation_enthalpy_kj_per_mol": 361}
{"bond": "C-N", "radicals_formed": "C#CC(=NO)n1nnc(C(C)C([N]C)P(C)C)c1C#N + [CH2]F", "bond_dissociation_enthalpy_kj_per_mol": 354}
{"bond": "C-N", "radicals_formed": "C#CC(=NO)n1nnc(C(C)C([N]CF)P(C)C)c1C#N + [CH3]", "bond_dissociation_enthalpy_kj_per_mol": 322}
{"bond": "C-C", "radicals_formed": "C#CC(=NO)n1nnc([CH]C(N(C)CF)P(C)C)c1C#N + [CH3]", "bond_dissociation_enthalpy_kj_per_mol": 321}
{"bond": "C-P", "radicals_formed": "C#CC(=NO)n1nnc(C(C)C([P]C)N(C)CF)c1C#N + [CH3]", "bond_dissociation_enthalpy_kj_per_mol": 317}
{"bond": "C-C", "radicals_formed": "C#CC(=NO)n1nnc([CH]C)c1C#N + CN([CH]P(C)C)CF", "bond_dissociation_enthalpy_kj_per_mol": 280}
{"bond": "N-O", "radicals_formed": "C#CC(=[N])n1nnc(C(C)C(N(C)CF)P(C)C)c1C#N + [OH]", "bond_dissociation_enthalpy_kj_per_mol": 278}
{"bond": "C-P", "radicals_formed": "C#CC(=NO)n1nnc(C(C)[CH]N(C)CF)c1C#N + C[P]C", "bond_dissociation_enthalpy_kj_per_mol": 268}

C#CC(=O)C(C)C1(N(C)c2nnsc2C(C)=O)NCCC1[N+](=O)[O-]

{"bond": "C-H", "radicals_formed": "[C]#CC(=O)C(C)C1(N(C)c2nnsc2C(C)=O)NCCC1[N+](=O)[O-] + [H]", "bond_dissociation_enthalpy_kj_per_mol": 558}
{"bond": "C-C", "radicals_formed": "[C]#C + CC(=O)c1snnc1N(C)C1(C(C)[C]=O)NCCC1[N+](=O)[O-]", "bond_dissociation_enthalpy_kj_per_mol": 486}
{"bond": "C-H", "radicals_formed": "C#CC(=O)C([CH2])C1(N(C)c2nnsc2C(C)=O)NCCC1[N+](=O)[O-] + [H]", "bond_dissociation_enthalpy_kj_per_mol": 426}
{"bond": "C-H", "radicals_formed": "C#CC(=O)C(C)C1(N(C)c2nnsc2C(C)=O)NC[CH]C1[N+](=O)[O-] + [H]", "bond_dissociation_enthalpy_kj_per_mol": 421}
{"bond": "C-N", "radicals_formed": "C#CC(=O)C(C)C1([N]C)NCCC1[N+](=O)[O-] + CC(=O)c1[c]nns1", "bond_dissociation_enthalpy_kj_per_mol": 410}
{"bond": "C-H", "radicals_formed": "C#CC(=O)C(C)C1(N(C)c2nnsc2C([CH2])=O)NCCC1[N+](=O)[O-] + [H]", "bond_dissociation_enthalpy_kj_per_mol": 407}
{"bond": "N-H", "radicals_formed": "C#CC(=O)C(C)C1(N(C)c2nnsc2C(C)=O)[N]CCC1[N+](=O)[O-] + [H]", "bond_dissociation_enthalpy_kj_per_mol": 404}
{"bond": "C-C", "radicals_formed": "C#CC(=O)C(C)C1(N(C)c2[c]snn2)NCCC1[N+](=O)[O-] + C[C]=O", "bond_dissociation_enthalpy_kj_per_mol": 404}
{"bond": "C-H", "radicals_formed": "C#CC(=O)C(C)C1(N(C)c2nnsc2C(C)=O)N[CH]CC1[N+](=O)[O-] + [H]", "bond_dissociation_enthalpy_kj_per_mol": 389}
{"bond": "C-H", "radicals_formed": "C#CC(=O)C(C)C1(N([CH2])c2nnsc2C(C)=O)NCCC1[N+](=O)[O-] + [H]", "bond_dissociation_enthalpy_kj_per_mol": 386}
{"bond": "C-H", "radicals_formed": "C#CC(=O)C(C)C1(N(C)c2nnsc2C(C)=O)NCC[C]1[N+](=O)[O-] + [H]", "bond_dissociation_enthalpy_kj_per_mol": 382}
{"bond": "C-H", "radicals_formed": "C#CC(=O)[C](C)C1(N(C)c2nnsc2C(C)=O)NCCC1[N+](=O)[O-] + [H]", "bond_dissociation_enthalpy_kj_per_mol": 375}
{"bond": "C-C", "radicals_formed": "C#CC(=O)C(C)C1(N(C)c2nnsc2[C]=O)NCCC1[N+](=O)[O-] + [CH3]", "bond_dissociation_enthalpy_kj_per_mol": 365}
{"bond": "C-C", "radicals_formed": "C#CC(=O)[CH]C1(N(C)c2nnsc2C(C)=O)NCCC1[N+](=O)[O-] + [CH3]", "bond_dissociation_enthalpy_kj_per_mol": 336}
{"bond": "C-N", "radicals_formed": "C#CC(=O)C(C)C1([N]c2nnsc2C(C)=O)NCCC1[N+](=O)[O-] + [CH3]", "bond_dissociation_enthalpy_kj_per_mol": 289}
{"bond": "C-C", "radicals_formed": "C#CC(=O)[CH]C + CC(=O)c1snnc1N(C)[C]1NCCC1[N+](=O)[O-]", "bond_dissociation_enthalpy_kj_per_mol": 265}
{"bond": "C-N", "radicals_formed": "C#CC(=O)C(C)[C]1NCCC1[N+](=O)[O-] + C[N]c1nnsc1C(C)=O", "bond_dissociation_enthalpy_kj_per_mol": 232}

C#CC(=O)c1ccc(CNc2nccc(C(=O)O)n2)cc1

{"bond": "C-H", "radicals_formed": "[C]#CC(=O)c1ccc(CNc2nccc(C(=O)O)n2)cc1 + [H]", "bond_dissociation_enthalpy_kj_per_mol": 553}
{"bond": "C-H", "radicals_formed": "C#CC(=O)c1ccc(CNc2nc[c]c(C(=O)O)n2)cc1 + [H]", "bond_dissociation_enthalpy_kj_per_mol": 495}
{"bond": "C-C", "radicals_formed": "[C]#C + O=[C]c1ccc(CNc2nccc(C(=O)O)n2)cc1", "bond_dissociation_enthalpy_kj_per_mol": 486}
{"bond": "C-H", "radicals_formed": "C#CC(=O)c1[c]cc(CNc2nccc(C(=O)O)n2)cc1 + [H]", "bond_dissociation_enthalpy_kj_per_mol": 475}
{"bond": "C-H", "radicals_formed": "C#CC(=O)c1c[c]c(CNc2nccc(C(=O)O)n2)cc1 + [H]", "bond_dissociation_enthalpy_kj_per_mol": 474}
{"bond": "C-O", "radicals_formed": "C#CC(=O)c1ccc(CNc2nccc([C]=O)n2)cc1 + [OH]", "bond_dissociation_enthalpy_kj_per_mol": 474}
{"bond": "O-H", "radicals_formed": "C#CC(=O)c1ccc(CNc2nccc(C([O])=O)n2)cc1 + [H]", "bond_dissociation_enthalpy_kj_per_mol": 472}
{"bond": "C-N", "radicals_formed": "C#CC(=O)c1ccc(C[NH])cc1 + O=C(O)c1ccn[c]n1", "bond_dissociation_enthalpy_kj_per_mol": 461}
{"bond": "C-H", "radicals_formed": "C#CC(=O)c1ccc(CNc2n[c]cc(C(=O)O)n2)cc1 + [H]", "bond_dissociation_enthalpy_kj_per_mol": 448}
{"bond": "N-H", "radicals_formed": "C#CC(=O)c1ccc(C[N]c2nccc(C(=O)O)n2)cc1 + [H]", "bond_dissociation_enthalpy_kj_per_mol": 426}
{"bond": "C-C", "radicals_formed": "C#CC(=O)c1ccc(CNc2n[c]ccn2)cc1 + O=[C]O", "bond_dissociation_enthalpy_kj_per_mol": 422}
{"bond": "C-C", "radicals_formed": "C#C[C]=O + O=C(O)c1ccnc(NCc2cc[c]cc2)n1", "bond_dissociation_enthalpy_kj_per_mol": 414}
{"bond": "C-C", "radicals_formed": "C#CC(=O)c1cc[c]cc1 + [CH2]Nc1nccc(C(=O)O)n1", "bond_dissociation_enthalpy_kj_per_mol": 398}
{"bond": "C-H", "radicals_formed": "C#CC(=O)c1ccc([CH]Nc2nccc(C(=O)O)n2)cc1 + [H]", "bond_dissociation_enthalpy_kj_per_mol": 334}
{"bond": "C-N", "radicals_formed": "C#CC(=O)c1ccc([CH2])cc1 + [NH]c1nccc(C(=O)O)n1", "bond_dissociation_enthalpy_kj_per_mol": 310}

C#CC(C(N)=O)(c1ccc(C(=O)O)cn1)[N+](=O)[O-]

{"bond": "C-H", "radicals_formed": "[C]#CC(C(N)=O)(c1ccc(C(=O)O)cn1)[N+](=O)[O-] + [H]", "bond_dissociation_enthalpy_kj_per_mol": 561}
{"bond": "C-H", "radicals_formed": "C#CC(C(N)=O)(c1[c]cc(C(=O)O)cn1)[N+](=O)[O-] + [H]", "bond_dissociation_enthalpy_kj_per_mol": 480}
{"bond": "C-H", "radicals_formed": "C#CC(C(N)=O)(c1c[c]c(C(=O)O)cn1)[N+](=O)[O-] + [H]", "bond_dissociation_enthalpy_kj_per_mol": 477}
{"bond": "N-H", "radicals_formed": "C#CC(C([NH])=O)(c1ccc(C(=O)O)cn1)[N+](=O)[O-] + [H]", "bond_dissociation_enthalpy_kj_per_mol": 476}
{"bond": "O-H", "radicals_formed": "C#CC(C(N)=O)(c1ccc(C([O])=O)cn1)[N+](=O)[O-] + [H]", "bond_dissociation_enthalpy_kj_per_mol": 463}
{"bond": "C-O", "radicals_formed": "C#CC(C(N)=O)(c1ccc([C]=O)cn1)[N+](=O)[O-] + [OH]", "bond_dissociation_enthalpy_kj_per_mol": 461}
{"bond": "C-H", "radicals_formed": "C#CC(C(N)=O)(c1ccc(C(=O)O)[c]n1)[N+](=O)[O-] + [H]", "bond_dissociation_enthalpy_kj_per_mol": 456}
{"bond": "C-C", "radicals_formed": "C#CC(C(N)=O)(c1cc[c]cn1)[N+](=O)[O-] + O=[C]O", "bond_dissociation_enthalpy_kj_per_mol": 445}
{"bond": "C-C", "radicals_formed": "[C]#C + NC(=O)[C](c1ccc(C(=O)O)cn1)[N+](=O)[O-]", "bond_dissociation_enthalpy_kj_per_mol": 439}
{"bond": "C-N", "radicals_formed": "C#CC([C]=O)(c1ccc(C(=O)O)cn1)[N+](=O)[O-] + [NH2]", "bond_dissociation_enthalpy_kj_per_mol": 419}
{"bond": "C-C", "radicals_formed": "C#C[C](C(N)=O)[N+](=O)[O-] + O=C(O)c1cc[c]nc1", "bond_dissociation_enthalpy_kj_per_mol": 339}
{"bond": "C-C", "radicals_formed": "C#C[C](c1ccc(C(=O)O)cn1)[N+](=O)[O-] + N[C]=O", "bond_dissociation_enthalpy_kj_per_mol": 271}